**Calculated conformers (isolated molecules, atoms numbered as in the SMILES, hydrogens last, ±0.4 kJ/mol)**

C[C@@]1(CSc2cccs2)CC[C@](/C=C/Br)(Oc2nnsn2)S1

conformer,shape,energy above the lowest (kJ/mol)
1,C1-C2-C3-S4 -50°; C2-C3-S4-C5 -68°; C3-S4-C5-C6 112°; C11-C12-C13-C14 96°; C11-C12-O16-C17 -160°,0.0
2,C1-C2-C3-S4 -174°; C2-C3-S4-C5 -88°; C3-S4-C5-C6 125°; C11-C12-C13-C14 99°; C11-C12-O16-C17 -166°,2.9
3,C1-C2-C3-S4 -174°; C2-C3-S4-C5 -89°; C3-S4-C5-C6 125°; C11-C12-C13-C14 -106°; C11-C12-O16-C17 -161°,2.9
4,C1-C2-C3-S4 61°; C2-C3-S4-C5 81°; C3-S4-C5-C6 -119°; C11-C12-C13-C14 100°; C11-C12-O16-C17 -170°,6.0
5,C1-C2-C3-S4 60°; C2-C3-S4-C5 82°; C3-S4-C5-C6 62°; C11-C12-C13-C14 -12°; C11-C12-O16-C17 -163°,10.3

C[C@@]1(CSc2cccs2)CC[C@](/C=C\Br)(Oc2nnsn2)S1

conformer,shape,energy above the lowest (kJ/mol)
1,C1-C2-C3-S4 67°; C2-C3-S4-C5 -86°; C3-S4-C5-C6 126°; C11-C12-C13-C14 -68°; C11-C12-O16-C17 -175°,0.0
2,C1-C2-C3-S4 -175°; C2-C3-S4-C5 -93°; C3-S4-C5-C6 -58°; C11-C12-C13-C14 60°; C11-C12-O16-C17 -163°,1.1
3,C1-C2-C3-S4 68°; C2-C3-S4-C5 -89°; C3-S4-C5-C6 -60°; C11-C12-C13-C14 -68°; C11-C12-O16-C17 -176°,2.0
4,C1-C2-C3-S4 -48°; C2-C3-S4-C5 -67°; C3-S4-C5-C6 108°; C11-C12-C13-C14 -177°; C11-C12-O16-C17 79°,3.9
5,C1-C2-C3-S4 -178°; C2-C3-S4-C5 -179°; C3-S4-C5-C6 94°; C11-C12-C13-C14 -68°; C11-C12-O16-C17 -172°,4.1

C[C@@]1(Cc2ccnnc2)CNCS[C@@H]1/C=N/c1cc[nH]c1

conformer,shape,energy above the lowest (kJ/mol)
1,C1-C2-C3-C4 -68°; C2-C3-C4-C5 -98°; S13-C14-C15-N16 -105°; C15-N16-C17-C18 149°; C1 on C2 axial; C3 on C2 equatorial; C15 on C14 axial,0.0
2,C1-C2-C3-C4 -49°; C2-C3-C4-C5 98°; S13-C14-C15-N16 120°; C15-N16-C17-C18 5°; C1 on C2 axial; C3 on C2 equatorial; C15 on C14 axial,3.9
3,C1-C2-C3-C4 -50°; C2-C3-C4-C5 96°; S13-C14-C15-N16 120°; C15-N16-C17-C18 1°; C1 on C2 axial; C3 on C2 equatorial; C15 on C14 axial,4.0
4,C1-C2-C3-C4 54°; C2-C3-C4-C5 -92°; S13-C14-C15-N16 124°; C15-N16-C17-C18 8°; C1 on C2 axial; C3 on C2 equatorial; C15 on C14 axial,6.9
5,C1-C2-C3-C4 -73°; C2-C3-C4-C5 -106°; S13-C14-C15-N16 136°; C15-N16-C17-C18 -13°; C1 on C2 equatorial; C3 on C2 axial; C15 on C14 equatorial,11.5